Calculated proton affinities (isolated molecules, 298.15 K, from a machine-learned potential, ±2 kJ/mol):

**NC(=O)C1CCCC1Cc1ccccc1**

ion formed,atom,proton affinity (kJ/mol)
NC(=[OH+])C1CCCC1Cc1ccccc1,O,922.8

**O=C(Br)CS**

ion formed,atom,proton affinity (kJ/mol)
[OH+]=C(Br)CS,O,757.9

**COC(=O)CCC(=O)c1ccc(OC)cc1**

ion formed,atom,proton affinity (kJ/mol)
COC(=O)CCC(=[OH+])c1ccc(OC)cc1,O,899.8
COC(=O)CCC(=O)c1ccc([OH+]C)cc1,O,777.3

**C=CC1CCCCN1**

ion formed,atom,proton affinity (kJ/mol)
C=CC1CCCC[NH2+]1,N,959.1

**O=C(O)COC(=O)C(O)Cl**

ion formed,atom,proton affinity (kJ/mol)
O=C(O)COC(=[OH+])C(O)Cl,O,799.4
O=C(OCC(O)=[OH+])C(O)Cl,O,787.7
O=C(O)C[OH+]C(=O)C(O)Cl,O,737.4

**O=C1CCC(F)CC1S**

ion formed,atom,proton affinity (kJ/mol)
[OH+]=C1CCC(F)CC1S,O,833.1
O=C1CCC(F)CC1[SH2+],S,798.7

**Cc1ccc(COC(=O)OCC(N)=O)cc1**

ion formed,atom,proton affinity (kJ/mol)
Cc1ccc(COC(=O)OCC(N)=[OH+])cc1,O,893.2

**CC(C)CNC(=O)CCl**

ion formed,atom,proton affinity (kJ/mol)
CC(C)CNC(=[OH+])CCl,O,874.8

**CC(=C[N+](=O)[O-])CC#N**

ion formed,atom,proton affinity (kJ/mol)
CC(=C[N+](=O)[O-])CC#[NH+],N,791.2